## Conformers of CO/C(CN(C)C)=N\Cc1ccc(C#N)cc1 (calculated, gas phase, atoms numbered as in the SMILES, hydrogens last, ±0.004 eV)

{"conformer": "1", "shape": "C1-O2-C3-C4 11°; O2-C3-C4-N5 67°; C3-C4-N5-C6 -173°; C3-N8-C9-C10 179°; N8-C9-C10-C11 6°", "relative_energy_ev": 0.000}
{"conformer": "2", "shape": "C1-O2-C3-C4 -15°; O2-C3-C4-N5 -65°; C3-C4-N5-C6 -64°; C3-N8-C9-C10 83°; N8-C9-C10-C11 -112°", "relative_energy_ev": 0.003}
{"conformer": "3", "shape": "C1-O2-C3-C4 -14°; O2-C3-C4-N5 -64°; C3-C4-N5-C6 175°; C3-N8-C9-C10 82°; N8-C9-C10-C11 -115°", "relative_energy_ev": 0.004}
{"conformer": "4", "shape": "C1-O2-C3-C4 14°; O2-C3-C4-N5 64°; C3-C4-N5-C6 66°; C3-N8-C9-C10 79°; N8-C9-C10-C11 57°", "relative_energy_ev": 0.030}